Conformers (computed, gas phase, atoms numbered as in the SMILES, hydrogens last, from a machine-learned potential, ±0.1 kcal/mol)

O=C(CF)CCC(=O)C(F)F:

| conformer | shape | ΔE (kcal/mol) |
| --- | --- | --- |
| 1 | O1-C2-C3-F4 170°; O1-C2-C5-C6 13°; C2-C5-C6-C7 68°; C5-C6-C7-O8 3°; C6-C7-C9-F10 -67° | 0.00 |
| 2 | O1-C2-C3-F4 -171°; O1-C2-C5-C6 -7°; C2-C5-C6-C7 -67°; C5-C6-C7-O8 -9°; C6-C7-C9-F10 -57° | 0.01 |
| 3 | O1-C2-C3-F4 -173°; O1-C2-C5-C6 1°; C2-C5-C6-C7 -63°; C5-C6-C7-O8 -34°; C6-C7-C9-F10 44° | 0.61 |
| 4 | O1-C2-C3-F4 -179°; O1-C2-C5-C6 0°; C2-C5-C6-C7 180°; C5-C6-C7-O8 0°; C6-C7-C9-F10 -60° | 1.21 |
| 5 | O1-C2-C3-F4 180°; O1-C2-C5-C6 -1°; C2-C5-C6-C7 175°; C5-C6-C7-O8 -77°; C6-C7-C9-F10 63° | 2.38 |

O=CC/C=C\C(=O)CCc1ccccc1:

| conformer | shape | ΔE (kcal/mol) |
| --- | --- | --- |
| 1 | O1-C2-C3-C4 2°; C2-C3-C4-C5 175°; C4-C5-C6-O7 3°; C5-C6-C8-C9 -177°; C6-C8-C9-C10 -178° | 0.00 |
| 2 | O1-C2-C3-C4 126°; C2-C3-C4-C5 82°; C4-C5-C6-O7 -13°; C5-C6-C8-C9 164°; C6-C8-C9-C10 -74° | 0.37 |
| 3 | O1-C2-C3-C4 0°; C2-C3-C4-C5 -174°; C4-C5-C6-O7 -5°; C5-C6-C8-C9 101°; C6-C8-C9-C10 -61° | 0.39 |
| 4 | O1-C2-C3-C4 3°; C2-C3-C4-C5 153°; C4-C5-C6-O7 26°; C5-C6-C8-C9 113°; C6-C8-C9-C10 -58° | 0.41 |
| 5 | O1-C2-C3-C4 120°; C2-C3-C4-C5 84°; C4-C5-C6-O7 -16°; C5-C6-C8-C9 -180°; C6-C8-C9-C10 -179° | 0.50 |

C=CCc1ccnc(B(O)O)n1:

| conformer | shape | ΔE (kcal/mol) |
| --- | --- | --- |
| 1 | C1-C2-C3-C4 -120°; C2-C3-C4-C5 93°; N7-C8-B9-O10 -1°; C8-B9-O10-H20 0°; C8-B9-O11-H21 0° | 0.00 |
| 2 | C1-C2-C3-C4 -120°; C2-C3-C4-C5 80°; N7-C8-B9-O10 -1°; C8-B9-O10-H20 0°; C8-B9-O11-H21 0° | 0.08 |
| 3 | C1-C2-C3-C4 -120°; C2-C3-C4-C5 83°; N7-C8-B9-O10 179°; C8-B9-O10-H20 0°; C8-B9-O11-H21 180°; hydrogen bond O10-H···N12 2.21 Å | 2.50 |
| 4 | C1-C2-C3-C4 117°; C2-C3-C4-C5 89°; N7-C8-B9-O10 -179°; C8-B9-O10-H20 0°; C8-B9-O11-H21 -180°; hydrogen bond O10-H···N12 2.21 Å | 2.92 |
| 5 | C1-C2-C3-C4 118°; C2-C3-C4-C5 84°; N7-C8-B9-O10 0°; C8-B9-O10-H20 180°; C8-B9-O11-H21 0°; hydrogen bond O11-H···N12 2.21 Å | 2.96 |

CC(=O)[C@@H]1COC(=O)[C@H]1CC#N:

| conformer | shape | ΔE (kcal/mol) |
| --- | --- | --- |
| 1 | C1-C2-C4-C5 -115°; C7-C9-C10-C11 173° | 0.00 |
| 2 | C1-C2-C4-C5 -67°; C7-C9-C10-C11 71° | 0.14 |
| 3 | C1-C2-C4-C5 -166°; C7-C9-C10-C11 -179° | 1.95 |
| 4 | C1-C2-C4-C5 -75°; C7-C9-C10-C11 70° | 2.09 |